Calculated bonds broken and formed (isolated molecules, 298.15 K, bond dissociation enthalpies in kJ/mol, ±2 kJ/mol)

C=CC(O)CC(=O)CCCO + ClCl -> OCCCl + C=CC(O)CC(=O)CCl: ΔH -77.5 kJ/mol
  broken: C-C in C=CC(O)CC(=O)CCCO 358.3, Cl-Cl in ClCl 242.0
  formed: C-Cl in OCCCl 360.0, C-Cl in C=CC(O)CC(=O)CCl 317.8